Bond lengths and angles of CC(C)c1nc2ccc(N(C)C)cc2[nH]1 (computed, isolated molecules, atoms numbered as in the SMILES, hydrogens last)

bond	length (Å)
C1-C2	1.529
C2-C3	1.526
C2-C4	1.494
C4:N5	1.307
N5:C6	1.388
C6:C7	1.397
C7:C8	1.380
C8:C9	1.417
C9-N10	1.413
N10-C11	1.446
N10-C12	1.456
C9:C13	1.393
C13:C14	1.395
C14:N15	1.378
N15:C4	1.377
C14:C6	1.398
C1-H16	1.091
C1-H17	1.088
C1-H18	1.090
C2-H19	1.090
C3-H20	1.089
C3-H21	1.089
C3-H22	1.092
C7-H23	1.080
C8-H24	1.080
C11-H25	1.088
C11-H26	1.088
C11-H27	1.100
C12-H28	1.099
C12-H29	1.085
C12-H30	1.089
C13-H31	1.079
N15-H32	1.003

angle	value (degrees)
C1-C2-C3	111.0
C1-C2-C4	110.5
C3-C2-C4	112.2
C2-C4-N5	125.1
C2-C4-N15	122.3
N5-C4-N15	112.6
C4-N5-C6	105.0
N5-C6-C7	130.4
N5-C6-C14	110.6
C7-C6-C14	119.0
C6-C7-C8	118.4
C7-C8-C9	122.3
C8-C9-N10	118.2
C8-C9-C13	119.7